# Electron affinities of radicals (computed, isolated molecules, 298.15 K, ±0.5 kcal/mol)

radical                    anion                       electron affinity (kcal/mol)
COC(=O)[CH]C(C)CC(C)(C)C   COC(=O)[CH-]C(C)CC(C)(C)C   39.4
COC(=O)[CH]C(C)CC(F)(F)F   COC(=O)[CH-]C(C)CC(F)(F)F   45.9
COC(=O)[CH]C(C)CC1CC1      COC(=O)[CH-]C(C)CC1CC1      37.5
COC(=O)[CH]C(C)CCc1ccccc1  COC(=O)[CH-]C(C)CCc1ccccc1  40.0
COC(=O)[CH]C(C)CF          COC(=O)[CH-]C(C)CF          44.4
COC(=O)[CH]C(C)CN(C)C      COC(=O)[CH-]C(C)CN(C)C      38.5
COCC(C)[CH]C(C)=O          COCC(C)[CH-]C(C)=O          43.0
[CH2]C(=O)CC(C)COC         [CH2-]C(=O)CC(C)COC         44.5
COCC(C)CC[O]               COCC(C)CC[O-]               45.8